Bond dissociation enthalpies (computed, isolated molecules, 298.15 K, some bonds left out, from a machine-learned potential, ±2 kJ/mol):

**CC(F)(F)C1CCCC1**

bond	radicals formed	bond dissociation enthalpy (kJ/mol)
C-F	C[C](F)C1CCCC1 + fluorine atom ([F])	512
C-H	[CH2]C(F)(F)C1CCCC1 + hydrogen atom ([H])	439
C-H	CC(F)(F)C1[CH]CCC1 + hydrogen atom ([H])	404
C-H	CC(F)(F)[C]1CCCC1 + hydrogen atom ([H])	402
C-H	CC(F)(F)C1C[CH]CC1 + hydrogen atom ([H])	402
C-C	methyl radical ([CH3]) + F[C](F)C1CCCC1	402
C-C	C[C](F)F + [CH]1CCCC1	382

**CC(F)(F)c1ccc(S(=O)(=O)NC2CCCCCC2)c(S)c1**

bond	radicals formed	bond dissociation enthalpy (kJ/mol)
C-H	CC(F)(F)c1c[c]c(S(=O)(=O)NC2CCCCCC2)c(S)c1 + hydrogen atom ([H])	479
C-H	CC(F)(F)c1[c]c(S)c(S(=O)(=O)NC2CCCCCC2)cc1 + hydrogen atom ([H])	476
C-H	CC(F)(F)c1[c]cc(S(=O)(=O)NC2CCCCCC2)c(S)c1 + hydrogen atom ([H])	476
C-F	C[C](F)c1ccc(S(=O)(=O)NC2CCCCCC2)c(S)c1 + fluorine atom ([F])	455
C-C	C[C](F)F + O=S(=O)(NC1CCCCCC1)c1cc[c]cc1S	439
C-H	[CH2]C(F)(F)c1ccc(S(=O)(=O)NC2CCCCCC2)c(S)c1 + hydrogen atom ([H])	439
N-H	CC(F)(F)c1ccc(S(=O)(=O)[N]C2CCCCCC2)c(S)c1 + hydrogen atom ([H])	431
C-H	CC(F)(F)c1ccc(S(=O)(=O)NC2[CH]CCCCC2)c(S)c1 + hydrogen atom ([H])	403
C-H	CC(F)(F)c1ccc(S(=O)(=O)NC2C[CH]CCCC2)c(S)c1 + hydrogen atom ([H])	401
C-H	CC(F)(F)c1ccc(S(=O)(=O)NC2CC[CH]CCC2)c(S)c1 + hydrogen atom ([H])	400
C-N	CC(F)(F)c1ccc(S([NH])(=O)=O)c(S)c1 + [CH]1CCCCCC1	381
C-H	CC(F)(F)c1ccc(S(=O)(=O)N[C]2CCCCCC2)c(S)c1 + hydrogen atom ([H])	379
C-S	CC(F)(F)c1c[c]c(S(=O)(=O)NC2CCCCCC2)cc1 + sulfanyl radical ([SH])	377
C-C	methyl radical ([CH3]) + O=S(=O)(NC1CCCCCC1)c1ccc([C](F)F)cc1S	370
C-S	CC(F)(F)c1cc[c]c(S)c1 + O=[S](=O)NC1CCCCCC1	359
S-H	CC(F)(F)c1ccc(S(=O)(=O)NC2CCCCCC2)c([S])c1 + hydrogen atom ([H])	352
N-S	CC(F)(F)c1ccc([S](=O)=O)c(S)c1 + [NH]C1CCCCCC1	326

**CC(F)(F)c1cscn1**

bond	radicals formed	bond dissociation enthalpy (kJ/mol)
C-H	CC(F)(F)c1[c]scn1 + hydrogen atom ([H])	502
C-H	CC(F)(F)c1cs[c]n1 + hydrogen atom ([H])	470
C-F	C[C](F)c1cscn1 + fluorine atom ([F])	452
C-C	C[C](F)F + [c]1cscn1	446
C-H	[CH2]C(F)(F)c1cscn1 + hydrogen atom ([H])	439
C-C	methyl radical ([CH3]) + F[C](F)c1cscn1	383

**CC(F)Oc1csnn1**

bond	radicals formed	bond dissociation enthalpy (kJ/mol)
C-H	CC(F)Oc1[c]snn1 + hydrogen atom ([H])	503
C-F	C[CH]Oc1csnn1 + fluorine atom ([F])	493
C-H	[CH2]C(F)Oc1csnn1 + hydrogen atom ([H])	438
C-O	CC([O])F + [c]1csnn1	431
C-H	C[C](F)Oc1csnn1 + hydrogen atom ([H])	423
C-C	methyl radical ([CH3]) + F[CH]Oc1csnn1	403
C-O	C[CH]F + [O]c1csnn1	299

**CC(N(O)CO)C1(CO)CSCNC1B(O)O**

bond	radicals formed	bond dissociation enthalpy (kJ/mol)
O-H	CC(N(O)CO)C1(CO)CSCNC1B([O])O + hydrogen atom ([H])	478
O-H	CC(N(O)C[O])C1(CO)CSCNC1B(O)O + hydrogen atom ([H])	456
O-H	CC(N(O)CO)C1(C[O])CSCNC1B(O)O + hydrogen atom ([H])	426
C-H	[CH2]C(N(O)CO)C1(CO)CSCNC1B(O)O + hydrogen atom ([H])	426
C-H	CC(N(O)CO)C1(CO)CS[CH]NC1B(O)O + hydrogen atom ([H])	422
C-H	CC(N(O)CO)C1(CO)CSCN[C]1B(O)O + hydrogen atom ([H])	414
C-O	[CH2]N(O)C(C)C1(CO)CSCNC1B(O)O + hydroxyl radical ([OH])	410
C-H	CC(N(O)[CH]O)C1(CO)CSCNC1B(O)O + hydrogen atom ([H])	400
N-H	CC(N(O)CO)C1(CO)CSC[N]C1B(O)O + hydrogen atom ([H])	395
C-H	C[C](N(O)CO)C1(CO)CSCNC1B(O)O + hydrogen atom ([H])	393
C-H	CC(N(O)CO)C1(CO)[CH]SCNC1B(O)O + hydrogen atom ([H])	390
C-C	methyl radical ([CH3]) + OCN(O)[CH]C1(CO)CSCNC1B(O)O	366
C-C	CC([C]1CSCNC1B(O)O)N(O)CO + [CH2]O	365
C-C	C[CH]N(O)CO + OC[C]1CSCNC1B(O)O	346
O-H	CC(N([O])CO)C1(CO)CSCNC1B(O)O + hydrogen atom ([H])	335
C-N	CC([N]O)C1(CO)CSCNC1B(O)O + [CH2]O	321
C-N	C[CH]C1(CO)CSCNC1B(O)O + OC[N]O	308
N-O	CC([N]CO)C1(CO)CSCNC1B(O)O + hydroxyl radical ([OH])	282

**CC(N)(C#Cc1cc(Br)nc2nc(S)ccc12)B(O)O**

bond	radicals formed	bond dissociation enthalpy (kJ/mol)
B-O	CC(N)([B]O)C#Cc1cc(Br)nc2nc(S)ccc12 + hydroxyl radical ([OH])	634
C-C	[C]#CC(C)(N)B(O)O + Sc1ccc2[c]cc(Br)nc2n1	582
O-H	CC(N)(C#Cc1cc(Br)nc2nc(S)ccc12)B([O])O + hydrogen atom ([H])	487
C-H	CC(N)(C#Cc1[c]c(Br)nc2nc(S)ccc12)B(O)O + hydrogen atom ([H])	485
C-H	CC(N)(C#Cc1cc(Br)nc2nc(S)[c]cc12)B(O)O + hydrogen atom ([H])	477
C-H	CC(N)(C#Cc1cc(Br)nc2nc(S)c[c]c12)B(O)O + hydrogen atom ([H])	473
C-C	C[C](N)B(O)O + [C]#Cc1cc(Br)nc2nc(S)ccc12	448
C-H	[CH2]C(N)(C#Cc1cc(Br)nc2nc(S)ccc12)B(O)O + hydrogen atom ([H])	424
N-H	CC([NH])(C#Cc1cc(Br)nc2nc(S)ccc12)B(O)O + hydrogen atom ([H])	422
S-H	CC(N)(C#Cc1cc(Br)nc2nc([S])ccc12)B(O)O + hydrogen atom ([H])	371
C-S	CC(N)(C#Cc1cc(Br)nc2n[c]ccc12)B(O)O + sulfanyl radical ([SH])	356
C-B	C[C](N)C#Cc1cc(Br)nc2nc(S)ccc12 + O[B]O	332
C-Br	CC(N)(C#Cc1c[c]nc2nc(S)ccc12)B(O)O + bromine atom ([Br])	321
C-C	methyl radical ([CH3]) + N[C](C#Cc1cc(Br)nc2nc(S)ccc12)B(O)O	271